# Enthalpies of isomers of C9H10OS (computed, gas phase, 298.15 K, from a machine-learned potential, ±2 kJ/mol)

isomer: ΔH relative to the lowest isomer listed (kJ/mol)
- CC(=O)c1cccc(C)c1S: 0.0
- O=Cc1cccc(CCS)c1: 28.2
- S/C=C\OCc1ccccc1: 118.2
- O/C(=C\c1cccs1)C1CC1: 155.1
- c1cc([C@@H]2CO2)sc1C1CC1: 242.4
- C#CCCSC(=O)CC#CC: 329.7